**Computed geometry (gas phase, Å, at the energy minimum)**

32
C11H15F2NOS2
O -2.5603 1.1296 2.8349
H -2.9016 -0.7179 2.0803
H -0.4858 -0.3823 -2.5136
H 1.5113 -1.0080 1.0940
C 1.3798 -0.5685 -1.6580
C -3.1061 -1.7793 -0.8569
H -2.6417 -2.3038 -1.6886
H 1.3987 2.0984 -1.2283
C -0.6983 2.9177 0.5653
N 0.0119 -0.0713 -1.6914
H 3.0074 1.6963 -1.8428
C 2.3510 1.6426 -0.9738
H 2.8052 2.2055 -0.1596
C 1.4021 0.0270 0.7631
F -0.6206 -1.5665 2.0646
H -2.9449 -2.3307 0.0674
F -0.0088 0.2757 3.0612
C -2.2143 0.1071 2.3154
H -0.6430 -1.5167 -0.2786
H 1.8623 0.6613 1.5176
H 1.8489 -0.3943 -2.6252
S 3.8223 -0.5043 -0.4048
H 3.4583 -1.7353 -0.0228
H 1.4247 -1.6478 -1.4450
H -0.9465 3.9495 0.5264
C -0.4137 1.7490 0.6084
C 2.1404 0.1857 -0.5710
C -0.7234 -0.4440 -0.5004
C -0.7326 -0.2024 2.0270
H -4.1746 -1.7020 -1.0435
S -2.4861 -0.0882 -0.7249
C -0.1220 0.3180 0.7037

Structure: C#C[C@]1(C(F)(F)C=O)C[C@@](C)(S)CN[C@@H]1SC

35
C13H17F3N2
C 1.4270 -2.0434 0.0783
H 0.3524 -1.2599 1.7377
H 1.1854 1.7449 -0.4986
C -0.0317 0.0697 0.0970
H -2.2201 -0.5969 1.7232
F -1.7890 -0.7618 -3.1628
H -2.9994 0.9547 1.4342
H 3.5200 -1.6325 -0.2228
F 0.3369 -0.8444 -2.8271
H -2.7218 -1.1399 -0.5027
C -0.9617 2.4850 -2.3217
C 0.1114 1.1528 2.2262
C 1.2907 0.8391 0.1029
C -2.2126 0.2882 1.0873
C -0.9749 1.4115 -1.7750
C -2.4085 -0.1030 -0.4036
F -0.9805 -2.1946 -1.7919
C -0.8427 0.9377 1.0677
N 2.4014 0.0988 -0.4413
H -0.0788 2.0877 2.7526
H 1.8932 2.0560 1.6741
N 1.4317 1.1671 1.5560
H 0.0632 0.3464 2.9617
H 1.2904 -2.2648 -0.9779
H -0.9502 1.9101 0.5761
C -0.8458 -0.9343 -2.2257
C 0.1971 -1.3487 0.6615
H -0.6886 -1.9661 0.5260
H -3.1557 0.5136 -0.8955
C 2.6526 -1.1651 0.2416
H 2.8643 -1.0221 1.3078
H -0.9458 3.4266 -2.8121
H 1.5770 -2.9913 0.5973
H 3.2299 0.6773 -0.4378
C -1.0167 0.1017 -1.1128

Structure: C#C[C@]1(C(F)(F)F)CC[C@H]2CN[C@H]3NCCC[C@@]231

35
C13H17F3N2
C 3.1309 -1.0716 1.3213
H -1.4567 -2.7891 1.6835
C 1.4276 -1.0494 -1.6767
C 2.3178 -0.6711 0.5280
F 0.6879 -0.6021 -2.6943
C 1.7770 1.2913 -0.8299
H 3.8451 -1.4360 2.0174
F 2.6934 -1.0889 -2.1250
C 1.4182 2.1024 0.4078
H 0.4202 -1.1586 1.9530
C -0.4493 -0.9280 1.3382
H -1.5815 2.9143 1.1376
N -1.8370 -0.9818 -1.1250
C 1.3496 -0.1434 -0.4416
H -2.5558 -0.8232 -1.8161
H 0.0609 1.4286 1.9656
C 0.0884 1.5063 0.8802
H 2.1877 1.9654 1.1663
C -0.0472 0.0795 0.2491
H 1.3425 3.1691 0.1978
H 1.1856 1.6108 -1.6886
C -1.1239 -2.1953 0.8308
H 2.8288 1.3404 -1.1005
C -1.1527 2.2622 0.3787
H -1.1671 -0.4118 1.9787
C -2.3148 -1.8151 -0.0283
H -3.0620 -1.3046 0.5915
H -0.8702 2.8839 -0.4843
H -2.7781 -2.7005 -0.4620
H -0.8677 0.7331 -1.6600
F 1.0664 -2.3066 -1.4324
C -1.2246 0.2579 -0.7395
H -2.8270 1.5405 -0.5788
N -2.0770 1.1961 0.0083
H -0.4354 -2.8045 0.2489

Structure: C#C[C@]1(C(F)(F)F)CC[C@H]2CN[C@@H]3NCCC[C@]231

35
C13H17F3N2
H -0.9744 2.7034 0.6520
C -0.8984 -1.2782 0.2811
F 1.5731 1.3930 -2.1413
H -0.6566 1.5882 -1.5133
C 1.1255 2.0345 0.6295
C 1.2384 0.5407 0.0896
H -0.1940 2.7522 2.2379
N -1.0836 -1.4586 1.7193
C -0.8022 -0.4328 -2.2912
H -0.2807 -2.5070 -2.6458
H 0.6492 -2.3053 -0.5246
F 3.2976 1.0114 -0.9404
C -0.2708 2.1918 1.3084
C -0.2825 0.1257 0.1049
C -1.6918 -0.1435 2.0700
H 0.1436 -0.2347 -2.7816
H -1.5677 -0.2698 -3.0518
H -1.7290 -2.2227 1.8802
H -1.8798 -2.2896 -1.9601
H -1.9142 -1.1386 -0.1209
C -1.0030 0.6179 -1.1602
H -2.6710 0.0038 1.5951
C -0.8468 -1.9421 -1.9068
C 2.6485 -1.0535 1.7050
C -0.5859 0.7260 1.4876
C 2.0609 0.5715 -1.2039
H -1.7936 -0.0412 3.1476
F 2.1885 -0.6389 -1.7621
H -2.0647 0.7265 -0.9289
H 1.9291 2.2116 1.3398
H 0.2411 0.3633 2.1045
H 1.2533 2.7304 -0.1963
C 2.0133 -0.3202 0.9917
N -0.3639 -2.3114 -0.5592
H 3.1922 -1.7038 2.3444

Structure: C#C[C@]1(C(F)(F)F)CC[C@H]2CN[C@@H]3NCCC[C@@]231

23
C8H10F3NS
S 1.4580 -0.3473 -2.1172
F 0.8421 2.2164 -0.3402
C 1.6824 -0.4233 0.6319
F -0.8974 2.2825 -1.6004
H -1.0917 0.3602 2.2791
H 0.3450 -0.1570 2.8543
H -0.2010 -1.3903 0.8324
F -1.1021 2.4910 0.5240
C 0.1720 -0.3552 0.8377
H 2.0937 -0.9582 1.4936
H 1.7246 -2.1919 -0.6187
C -3.2165 -0.1739 0.1042
C -0.4300 1.8388 -0.4231
C 2.0852 -1.1610 -0.6339
H -0.5979 -1.4310 -1.5618
H -4.2463 -0.3783 0.2638
H 3.1683 -1.1875 -0.7373
C -0.2787 -0.3921 -1.6530
H -0.8425 0.0606 -2.4640
C -0.6219 0.3107 -0.3199
H 2.1045 0.5779 0.6395
N -0.0974 0.3340 2.0891
C -2.0524 0.0749 -0.0803

Structure: C#C[C@]1(C(F)(F)F)CSCC[C@H]1N

37
C14H15F2NO4S
H -0.3651 1.2902 1.2707
O -3.5595 -2.9950 0.7032
C 0.9357 2.1241 2.7785
O -3.6419 -4.7722 -1.0379
H 0.1626 2.0971 3.5454
H 1.5139 3.0382 2.9317
F -0.0819 2.9214 -1.3515
H 3.5224 1.7721 1.8256
C 2.8093 4.3340 0.2928
S -3.4626 -3.4044 -0.6612
C 1.3644 2.0805 0.3111
H -4.4545 -2.6655 -2.6609
C 0.7232 1.8729 -1.0783
H 2.3931 0.9172 3.8402
H 3.3790 5.2303 0.2840
C 0.4907 -0.3579 -1.5757
C 1.8533 0.9121 2.8922
O 2.1890 0.9422 0.4856
H 3.4478 0.0041 1.7330
H -4.2793 -1.3503 -1.4466
H 1.5068 -0.3760 -1.9644
H 1.1091 -3.0635 -2.5627
H 1.2629 -0.0054 2.8495
C -0.2142 -1.6198 -1.6092
C -0.9332 -3.7183 -1.8848
F 1.6986 1.8897 -2.0248
H -5.5458 -2.5945 -1.2440
C -1.8799 -2.9616 -1.2685
C 2.8501 0.9119 1.7504
C 0.1638 -2.8371 -2.1015
H -0.3053 3.0551 1.2549
H -1.0270 -4.7595 -2.1344
N -0.0648 0.6922 -1.1182
C 2.1624 3.3181 0.2817
C 0.2878 2.1537 1.3994
C -4.5431 -2.3911 -1.6141
O -1.4678 -1.6852 -1.0909

Structure: C#C[C@]1(C(F)(F)/N=C/c2ccc(S(C)(=O)=O)o2)CCCCO1